Computed proton affinities of COCC(=N)N (gas phase, 298.15 K, ±0.4 kcal/mol)

ion formed: atom | proton affinity (kcal/mol)
COCC(N)=[NH2+]: N | 235.0